# Computed isomers (gas phase, 298.15 K, from a machine-learned potential, ±1 kJ/mol)

## C15H26N2O2S

isomer: relative enthalpy (kJ/mol)
O=C(N[C@@H]1NCCO1)[C@@H]1C[C@H]2CCCCC[C@H]2CCS1: 18
O=C(N[C@@H]1NCCO1)[C@H]1C[C@@H]2CCCCC[C@H]2CCS1: 8
O=C(N[C@@H]1NCCO1)[C@H]1C[C@@H]2CCCCC[C@@H]2CCS1: 7
O=C(N[C@@H]1NCCO1)[C@@H]1C[C@@H]2CCCCC[C@H]2CCS1: 0

## C7H10O4

COC(=O)CO/C=C\[C@@H]1CO1: 2
COC(=O)CO/C=C/[C@@H]1CO1: 0

## C12H21NO

CC(=O)[C@@H]1NCC[C@H]2CCCCC[C@@H]21: 10
CC(=O)[C@@H]1NCC[C@H]2CCCCC[C@H]21: 7
CC(=O)[C@@H]1NCC[C@@H]2CCCCC[C@H]21: 5
CC(=O)[C@@H]1NCC[C@@H]2CCCCC[C@@H]21: 0